Bond dissociation enthalpies (computed, isolated molecules, 298.15 K, from a machine-learned potential, ±3 kJ/mol):

**CC(C)C#Cc1nc(C(=O)c2cccnc2)[nH]c1Cl**

bond	radicals formed	bond dissociation enthalpy (kJ/mol)
C-C	[CH3] + C[CH]C#Cc1nc(C(=O)c2cccnc2)[nH]c1Cl	316
C-H	C[C](C)C#Cc1nc(C(=O)c2cccnc2)[nH]c1Cl + [H]	351
N-H	CC(C)C#CC1=C(Cl)[N]C(C(=O)c2cccnc2)=N1 + [H]	394
C-Cl	CC(C)C#Cc1[c][nH]c(C(=O)c2cccnc2)n1 + [Cl]	426
C-H	[CH2]C(C)C#Cc1nc(C(=O)c2cccnc2)[nH]c1Cl + [H]	430
C-C	CC(C)C#Cc1nc([C]=O)[nH]c1Cl + [c]1cccnc1	432
C-C	CC(C)C#Cc1n[c][nH]c1Cl + O=[C]c1cccnc1	445
C-H	CC(C)C#Cc1nc(C(=O)c2cc[c]nc2)[nH]c1Cl + [H]	449
C-H	CC(C)C#Cc1nc(C(=O)c2[c]nccc2)[nH]c1Cl + [H]	454
C-H	CC(C)C#Cc1nc(C(=O)c2[c]ccnc2)[nH]c1Cl + [H]	471
C-H	CC(C)C#Cc1nc(C(=O)c2c[c]cnc2)[nH]c1Cl + [H]	474
C-C	C[CH]C + [C]#Cc1nc(C(=O)c2cccnc2)[nH]c1Cl	505
C-C	[C]#CC(C)C + O=C(c1cccnc1)c1n[c]c(Cl)[nH]1	610

**CC(C)C(=O)c1cccc2cnc(C(F)F)cc12**

bond	radicals formed	bond dissociation enthalpy (kJ/mol)
C-C	[CH3] + C[CH]C(=O)c1cccc2cnc(C(F)F)cc12	332
C-C	C[CH]C + O=[C]c1cccc2cnc(C(F)F)cc12	338
C-H	C[C](C)C(=O)c1cccc2cnc(C(F)F)cc12 + [H]	365
C-H	CC(C)C(=O)c1cccc2cnc([C](F)F)cc12 + [H]	392
C-C	CC(C)[C]=O + FC(F)c1cc2[c]cccc2cn1	400
C-H	[CH2]C(C)C(=O)c1cccc2cnc(C(F)F)cc12 + [H]	425
C-C	CC(C)C(=O)c1cccc2cn[c]cc12 + F[CH]F	431
C-F	CC(C)C(=O)c1cccc2cnc([CH]F)cc12 + [F]	445
C-H	CC(C)C(=O)c1cccc2[c]nc(C(F)F)cc12 + [H]	447
C-H	CC(C)C(=O)c1[c]ccc2cnc(C(F)F)cc12 + [H]	464
C-H	CC(C)C(=O)c1c[c]cc2cnc(C(F)F)cc12 + [H]	474
C-H	CC(C)C(=O)c1cc[c]c2cnc(C(F)F)cc12 + [H]	476
C-H	CC(C)C(=O)c1cccc2cnc(C(F)F)[c]c12 + [H]	477

**CC(C)C(=O)n1cnnn1**

bond	radicals formed	bond dissociation enthalpy (kJ/mol)
C-C	[CH3] + C[CH]C(=O)n1cnnn1	337
C-H	C[C](C)C(=O)n1cnnn1 + [H]	379
C-C	C[CH]C + O=[C]n1cnnn1	392
C-N	CC(C)[C]=O + C1=NN=N[N]1	411
C-H	[CH2]C(C)C(=O)n1cnnn1 + [H]	427
C-H	CC(C)C(=O)n1[c]nnn1 + [H]	510

**CC(C)C(C#N)OC(=O)c1nnn(C(=O)O)c1Cl**

bond	radicals formed	bond dissociation enthalpy (kJ/mol)
C-O	CC(C)[CH]C#N + [O]C(=O)c1nnn(C(=O)O)c1Cl	338
C-C	C[CH]C + N#C[CH]OC(=O)c1nnn(C(=O)O)c1Cl	346
C-C	[CH3] + C[CH]C(C#N)OC(=O)c1nnn(C(=O)O)c1Cl	379
C-N	CC(C)C(C#N)OC(=O)C1=C(Cl)[N]N=N1 + O=[C]O	384
C-H	CC(C)[C](C#N)OC(=O)c1nnn(C(=O)O)c1Cl + [H]	390
C-H	C[C](C)C(C#N)OC(=O)c1nnn(C(=O)O)c1Cl + [H]	411
C-Cl	CC(C)C(C#N)OC(=O)c1[c]n(C(=O)O)nn1 + [Cl]	418
C-O	CC(C)C([O])C#N + O=[C]c1nnn(C(=O)O)c1Cl	420
C-H	[CH2]C(C)C(C#N)OC(=O)c1nnn(C(=O)O)c1Cl + [H]	430
C-O	CC(C)C(C#N)OC(=O)c1nnn([C]=O)c1Cl + [OH]	468
C-C	CC(C)C(C#N)O[C]=O + O=C(O)n1nn[c]c1Cl	473
O-H	CC(C)C(C#N)OC(=O)c1nnn(C([O])=O)c1Cl + [H]	479
C-C	CC(C)[CH]OC(=O)c1nnn(C(=O)O)c1Cl + [C]#N	479